Calculated positions (Å), relaxed molecules. Atoms in the order of the SMILES, hydrogens last

atom  x (Å)   y (Å)   z (Å)
C1    1.580   -1.054  2.755
O2    1.475   -0.784  1.374
C3    0.292   -0.086  1.069
C4    0.250   0.102   -0.422
N5    0.085   -1.141  -1.180
C6    -1.090  -0.791  -1.775
O7    -1.812  -1.319  -2.575
C8    -1.107  0.552   -1.010
C9    -1.099  1.775   -1.878
F10   -0.929  2.884   -1.107
F11   -0.054  1.733   -2.744
H12   2.512   -1.591  2.909
H13   1.595   -0.129  3.336
H14   0.746   -1.672  3.097
H15   0.275   0.891   1.568
H16   -0.586  -0.659  1.397
H17   1.097   0.697   -0.762
H18   0.696   -1.929  -1.308
H19   -1.916  0.623   -0.285
H20   -2.012  1.895   -2.457

SMILES: COC[C@H]1NC(=O)[C@@H]1C(F)F


atom  x (Å)   y (Å)   z (Å)
C1    1.447   -2.362  0.443
C2    0.383   -1.321  0.203
C3    0.110   -0.472  1.438
O4    1.258   0.249   1.837
C5    1.567   1.398   1.160
C6    2.715   2.055   1.604
C7    3.118   3.231   0.996
C8    2.383   3.767   -0.061
C9    1.245   3.106   -0.497
C10   0.825   1.919   0.103
O11   -0.835  -2.032  -0.119
C12   -1.760  -1.350  -0.808
O13   -1.640  -0.199  -1.150
C14   -2.959  -2.210  -1.103
C15   -3.997  -1.442  -1.889
Cl16  -5.401  -2.489  -2.225
H17   1.142   -3.041  1.237
H18   1.629   -2.939  -0.462
H19   2.371   -1.871  0.739
H20   0.639   -0.684  -0.641
H21   -0.127  -1.131  2.273
H22   -0.735  0.196   1.266
H23   3.270   1.626   2.426
H24   4.009   3.733   1.347
H25   2.698   4.683   -0.537
H26   0.667   3.507   -1.318
H27   -0.059  1.422   -0.269
H28   -3.373  -2.568  -0.159
H29   -2.630  -3.093  -1.650
H30   -3.606  -1.108  -2.845
H31   -4.359  -0.581  -1.339

SMILES: C[C@H](COc1ccccc1)OC(=O)CCCl


atom  x (Å)   y (Å)   z (Å)
C1    -0.381  1.985   3.975
C2    -0.087  1.743   2.831
C3    0.291   1.439   1.476
N4    1.633   0.894   1.207
C5    0.472   0.011   1.071
C6    0.117   -0.443  -0.296
C7    -0.834  -1.448  -0.464
C8    -1.211  -1.866  -1.733
C9    -0.628  -1.267  -2.841
Cl10  -1.089  -1.782  -4.429
C11   0.325   -0.267  -2.697
C12   0.696   0.140   -1.421
H13   -0.642  2.205   4.980
H14   -0.056  2.128   0.718
H15   2.097   0.714   2.090
H16   0.300   -0.710  1.861
H17   -1.284  -1.911  0.405
H18   -1.944  -2.648  -1.867
H19   0.773   0.179   -3.573
H20   1.449   0.904   -1.289

SMILES: C#C[C@H]1N[C@@H]1c1ccc(Cl)cc1


atom  x (Å)   y (Å)   z (Å)
O1    1.135   2.908   -0.404
C2    1.707   1.981   0.117
O3    2.964   2.098   0.613
C4    1.159   0.645   0.289
C5    1.791   -0.425  0.875
N6    0.961   -1.505  0.854
C7    -0.234  -1.158  0.251
C8    -1.370  -1.928  0.009
C9    -2.430  -1.303  -0.622
C10   -2.359  0.048   -1.002
C11   -1.230  0.808   -0.759
C12   -0.144  0.196   -0.119
H13   3.222   3.012   0.445
H14   2.776   -0.480  1.302
H15   1.185   -2.410  1.218
H16   -1.423  -2.968  0.302
H17   -3.330  -1.866  -0.829
H18   -3.209  0.500   -1.494
H19   -1.171  1.847   -1.047

SMILES: O=C(O)c1c[nH]c2ccccc12


atom  x (Å)   y (Å)   z (Å)
C1    0.807   -1.702  -1.470
C2    0.566   -0.242  -1.207
O3    -0.016  0.471   -1.993
C4    1.124   0.308   0.094
C5    0.325   1.491   0.609
C6    -1.041  1.116   1.081
N7    -1.418  -0.098  1.050
O8    -2.729  -0.223  1.538
H9    0.484   -1.962  -2.473
H10   1.863   -1.941  -1.340
H11   0.249   -2.283  -0.736
H12   1.173   -0.488  0.836
H13   2.152   0.617   -0.116
H14   0.222   2.234   -0.183
H15   0.855   1.977   1.431
H16   -1.717  1.885   1.446
H17   -2.903  -1.160  1.432

SMILES: CC(=O)CC/C=N/O


atom  x (Å)   y (Å)   z (Å)
O1    -0.193  -2.244  1.187
N2    -0.668  -1.129  1.116
O3    -1.842  -0.830  1.267
C4    0.292   0.008   0.748
O5    -0.274  1.209   1.100
C6    0.596   -0.159  -0.712
C7    0.394   0.838   -1.565
Cl8   0.746   0.697   -3.241
H9    1.170   -0.180  1.361
H10   -1.233  1.097   1.033
H11   1.001   -1.110  -1.027
H12   0.013   1.800   -1.266

SMILES: O=[N+]([O-])[C@H](O)/C=C/Cl


atom  x (Å)   y (Å)   z (Å)
C1    2.574   -2.398  2.235
O2    2.380   -2.267  0.841
C3    1.577   -1.252  0.425
C4    0.948   -0.346  1.272
C5    0.144   0.658   0.733
C6    -0.039  0.779   -0.639
C7    -0.924  1.847   -1.231
C8    -2.323  1.310   -1.465
Br9   -3.375  2.510   -2.607
C10   -3.172  1.188   -0.219
O11   -2.856  1.652   0.847
C12   0.604   -0.141  -1.474
C13   1.402   -1.145  -0.957
H14   1.630   -2.588  2.750
H15   3.234   -3.248  2.366
H16   3.041   -1.505  2.654
H17   1.068   -0.406  2.342
H18   -0.353  1.351   1.396
H19   -0.985  2.711   -0.572
H20   -0.517  2.179   -2.186
H21   -2.316  0.366   -2.005
H22   -4.130  0.662   -0.357
H23   0.485   -0.061  -2.548
H24   1.905   -1.852  -1.600

SMILES: COc1ccc(C[C@H](Br)C=O)cc1


atom  x (Å)   y (Å)   z (Å)
C1    -2.732  1.001   -0.443
C2    -1.646  -0.022  -0.527
O3    -1.738  -1.187  -0.233
O4    -0.492  0.539   -0.956
C5    0.626   -0.337  -1.098
C6    1.415   -0.466  0.177
C7    0.752   -0.469  1.529
C8    0.101   0.798   1.871
N9    -0.433  1.783   2.155
N10   2.677   -0.667  0.205
O11   3.218   -0.736  -1.082
H12   -2.795  1.558   -1.374
H13   -2.480  1.701   0.353
H14   -3.674  0.509   -0.223
H15   1.251   0.101   -1.867
H16   0.289   -1.323  -1.417
H17   -0.006  -1.252  1.560
H18   1.514   -0.683  2.276
H19   4.154   -0.845  -0.904

SMILES: CC(=O)OC/C(CC#N)=N\O